**Heats of reaction (computed, gas phase, 298.15 K, machine-learned potential, ±3 kJ/mol)**

| reaction | type | heat of reaction (kJ/mol) | ΔG (kJ/mol) |
| --- | --- | --- | --- |
| CC(=O)Cc1cccc(P(=O)(O)O)c1 + ClCl ⇌ CC(=O)Cc1ccc(Cl)c(P(=O)(O)O)c1 + Cl | chlorination of the aromatic ring | -115 | -114 |
| CC(=O)Cc1cccc(P(=O)(O)O)c1 + [H][H] ⇌ CC(O)Cc1cccc(P(=O)(O)O)c1 | hydrogenation of the C=O bond | -60 | -21 |
| CC(=O)Cc1cccc(P(=O)(O)O)c1 + O[N+](=O)[O-] ⇌ CC(=O)Cc1cccc(P(=O)(O)O)c1[N+](=O)[O-] + O | nitration of the aromatic ring with nitric acid | -115 | -103 |
| CC(=O)Cc1cccc(P(=O)(O)O)c1 + C ⇌ CC + O=CCc1cccc(P(=O)(O)O)c1 | exchange of groups with methane | 44 | 40 |